**Bonds broken and formed, calculated (isolated molecules, 298.15 K, bond dissociation enthalpies in kJ/mol, ±3 kJ/mol)**

CC(C)c1c(CN)cccc1[N+](=O)[O-] + hydrogen sulfide (S) -> NS + Cc1cccc([N+](=O)[O-])c1C(C)C
Broken: N-C in CC(C)c1c(CN)cccc1[N+](=O)[O-] 308.9, S-H in hydrogen sulfide (S) 380.5
Formed: N-S in NS 278.6, C-H in Cc1cccc([N+](=O)[O-])c1C(C)C 378.6
ΔH = 689.4 - 657.2 = 32.2 kJ/mol